## Conformers, calculated (isolated molecules, atoms numbered as in the SMILES, hydrogens last, ±0.4 kJ/mol)

### c1csc([C@H]2CC[C@@H](c3ccncc3)CC2)c1

{"conformer": "1", "shape": "S3-C4-C5-C6 -164°; C7-C8-C9-C10 -116°; C4 on C5 axial; C9 on C8 equatorial", "relative_energy_kj_per_mol": 0.00}
{"conformer": "2", "shape": "S3-C4-C5-C6 -64°; C7-C8-C9-C10 62°; C4 on C5 axial; C9 on C8 equatorial", "relative_energy_kj_per_mol": 3.84}
{"conformer": "3", "shape": "S3-C4-C5-C6 -76°; C7-C8-C9-C10 54°", "relative_energy_kj_per_mol": 22.97}
{"conformer": "4", "shape": "S3-C4-C5-C6 174°; C7-C8-C9-C10 -109°", "relative_energy_kj_per_mol": 24.46}
{"conformer": "5", "shape": "S3-C4-C5-C6 -61°; C7-C8-C9-C10 65°", "relative_energy_kj_per_mol": 25.32}

### C1CC([C@@H]2CCCO2)C1

{"conformer": "1", "shape": "C2-C3-C4-C5 170°", "relative_energy_kj_per_mol": 0.00}
{"conformer": "2", "shape": "C2-C3-C4-C5 169°", "relative_energy_kj_per_mol": 0.44}
{"conformer": "3", "shape": "C2-C3-C4-C5 -69°", "relative_energy_kj_per_mol": 2.68}
{"conformer": "4", "shape": "C2-C3-C4-C5 -76°", "relative_energy_kj_per_mol": 2.93}
{"conformer": "5", "shape": "C2-C3-C4-C5 -80°", "relative_energy_kj_per_mol": 4.07}